Calculated bond dissociation enthalpy by substituent (isolated molecules, 298.15 K, ±0.5 kcal/mol)

substituent,molecule,product,bond dissociation enthalpy (kcal/mol)
dihydroxyboryl,COCCCB(O)O,COC[CH]CB(O)O + [H],97.1
carbamoyl,COCCCC(N)=O,COC[CH]CC(N)=O + [H],99.1
tert-butyl,COCCCC(C)(C)C,COC[CH]CC(C)(C)C + [H],99.2
H,CCCOC,C[CH]COC + [H],99.7
cyclopropyl,COCCCC1CC1,COC[CH]CC1CC1 + [H],100.0
benzyl,COCCCCc1ccccc1,COC[CH]CCc1ccccc1 + [H],100.1
4-cyanophenyl,COCCCc1ccc(C#N)cc1,COC[CH]Cc1ccc(C#N)cc1 + [H],100.5
trifluoromethyl,COCCCC(F)(F)F,COC[CH]CC(F)(F)F + [H],100.8
hydroxy,COCCCO,COC[CH]CO + [H],101.1
acetoxy,COCCCOC(C)=O,COC[CH]COC(C)=O + [H],101.3